A relaxed molecule: calculated positions (Å); atoms in the order of the SMILES, hydrogens last

# CSC/C=C/Cc1ccccc1

Positions:
C1 -2.24 0.15 1.97
S2 -2.08 1.82 2.63
C3 -0.27 1.90 2.78
C4 0.39 1.89 1.45
C5 1.10 0.86 0.97
C6 1.68 0.79 -0.41
C7 1.00 -0.28 -1.23
C8 1.64 -1.47 -1.54
C9 0.99 -2.47 -2.26
C10 -0.32 -2.28 -2.68
C11 -0.97 -1.09 -2.38
C12 -0.32 -0.10 -1.65
H13 -1.66 0.04 1.05
H14 -3.29 -0.01 1.76
H15 -1.90 -0.58 2.70
H16 0.07 1.07 3.40
H17 -0.08 2.83 3.32
H18 0.23 2.77 0.82
H19 1.23 -0.02 1.60
H20 1.56 1.76 -0.89
H21 2.75 0.58 -0.36
H22 2.66 -1.62 -1.21
H23 1.51 -3.39 -2.49
H24 -0.83 -3.05 -3.24
H25 -1.99 -0.93 -2.70
H26 -0.84 0.82 -1.41

Double bond: C4=C5
Aromatic bonds: C7:C8, C7:C12, C8:C9, C9:C10, C10:C11, C11:C12